**Enthalpies of homolysis, computed (gas phase, 298.15 K, some bonds left out, ±0.5 kcal/mol)**

C=CCC#COC(C)=O:

bond  radicals formed           enthalpy of homolysis (kcal/mol)
C-H   [CH]=CCC#COC(C)=O + [H]   111.7
C-O   [C]#CCC=C + CC([O])=O     109.7
C-H   C=[C]CC#COC(C)=O + [H]    109.2
C-C   [CH2]C=C + [C]#COC(C)=O   107.1
C-H   [CH2]C(=O)OC#CCC=C + [H]  98.3
C-C   C=CCC#CO[C]=O + [CH3]     96.8
C-C   [CH]=C + [CH2]C#COC(C)=O  89.9
C-H   C=C[CH]C#COC(C)=O + [H]   78.7
C-O   C=CCC#C[O] + C[C]=O       60.3

ON=COc1nnsn1:

bond  radicals formed       enthalpy of homolysis (kcal/mol)
C-H   ON=[C]Oc1nnsn1 + [H]  110.6
O-H   [O]N=COc1nnsn1 + [H]  88.1
C-O   [O]C=NO + [c]1nnsn1   77.0
N-O   [OH] + [N]=COc1nnsn1  65.1

CSCSSCN:

bond  radicals formed     enthalpy of homolysis (kcal/mol)
N-H   CSCSSC[NH] + [H]    101.1
C-H   [CH2]SCSSCN + [H]   93.7
C-H   CS[CH]SSCN + [H]    88.7
C-H   CSCSS[CH]N + [H]    88.0
C-N   [CH2]SSCSC + [NH2]  82.5
C-S   [CH3] + NCSSC[S]    73.0
C-S   C[S] + [CH2]SSCN    67.2
S-S   CSC[S] + NC[S]      66.2
C-S   CSCS[S] + [CH2]N    54.6
C-S   [CH2]SC + NCS[S]    51.3

CC(C)N1C=CCC1:

bond  radicals formed          enthalpy of homolysis (kcal/mol)
C-H   CC(C)N1C=[C]CC1 + [H]    116.5
C-H   CC(C)N1[C]=CCC1 + [H]    114.3
C-H   [CH2]C(C)N1C=CCC1 + [H]  102.1
C-H   C[C](C)N1C=CCC1 + [H]    90.3
C-H   CC(C)N1[CH]CC=C1 + [H]   89.1
C-H   CC(C)N1C=C[CH]C1 + [H]   80.9
C-C   [CH3] + C[CH]N1C=CCC1    80.4
C-N   C[CH]C + C1=C[N]CC1      64.5

Nc1ccccc1Br:

bond  radicals formed       enthalpy of homolysis (kcal/mol)
C-H   Nc1cc[c]cc1Br + [H]   113.8
C-H   Nc1ccc[c]c1Br + [H]   113.5
C-H   Nc1[c]cccc1Br + [H]   113.0
C-H   Nc1c[c]ccc1Br + [H]   113.0
C-N   [NH2] + Brc1[c]cccc1  106.7
N-H   [NH]c1ccccc1Br + [H]  91.7
C-Br  Nc1[c]cccc1 + [Br]    83.9

N#CCSCC1CC1:

bond  radicals formed        enthalpy of homolysis (kcal/mol)
C-C   [C]#N + [CH2]SCC1CC1   112.5
C-H   N#CCSCC1[CH]C1 + [H]   108.9
C-H   N#CCSC[C]1CC1 + [H]    107.4
C-H   N#CCS[CH]C1CC1 + [H]   94.2
C-C   [CH2]SCC#N + [CH]1CC1  94.1
C-H   N#C[CH]SCC1CC1 + [H]   85.1
C-S   N#CC[S] + [CH2]C1CC1   74.9
C-S   [CH2]C#N + [S]CC1CC1   66.3

c1cc(C2CO2)n[nH]1:

bond  radicals formed            enthalpy of homolysis (kcal/mol)
C-H   [c]1c[nH]nc1C1CO1 + [H]    121.2
C-H   [c]1cc(C2CO2)n[nH]1 + [H]  119.6
C-C   [c]1cc[nH]n1 + [CH]1CO1    114.9
N-H   C1=CC(C2CO2)=N[N]1 + [H]   106.5
C-H   [CH]1OC1c1cc[nH]n1 + [H]   103.4
C-H   c1cc([C]2CO2)n[nH]1 + [H]  100.1

C=CC=CC1CCC1:

bond  radicals formed        enthalpy of homolysis (kcal/mol)
C-C   [CH]=C + [CH]=CC1CCC1  116.3
C-H   [CH]=CC=CC1CCC1 + [H]  112.4
C-H   C=CC=[C]C1CCC1 + [H]   108.4
C-C   [CH]=CC=C + [CH]1CCC1  103.2
C-H   C=[C]C=CC1CCC1 + [H]   102.4
C-H   C=C[C]=CC1CCC1 + [H]   102.3
C-H   C=CC=CC1[CH]CC1 + [H]  100.6
C-H   C=CC=CC1C[CH]C1 + [H]  100.3
C-H   C=CC=C[C]1CCC1 + [H]   79.8